Calculated effects of one substituent (isolated molecules, 298.15 K, from a machine-learned potential, ±2 kJ/mol)

**Bond dissociation enthalpy**

substituent: molecule, product, bond dissociation enthalpy (kJ/mol)
cyclobutyl: FC(F)(F)Oc1ccc(C2CCC2)cc1, FC(F)(F)Oc1[c]cc(C2CCC2)cc1 + [H], 476.1
H: FC(F)(F)Oc1ccccc1, FC(F)(F)Oc1[c]cccc1 + [H], 476.7
ethynyl: C#Cc1ccc(OC(F)(F)F)cc1, C#Cc1c[c]c(OC(F)(F)F)cc1 + [H], 477.6
isopropyl: CC(C)c1ccc(OC(F)(F)F)cc1, CC(C)c1c[c]c(OC(F)(F)F)cc1 + [H], 478.1
4-aminophenyl: Nc1ccc(-c2ccc(OC(F)(F)F)cc2)cc1, Nc1ccc(-c2c[c]c(OC(F)(F)F)cc2)cc1 + [H], 478.4
phenoxy: FC(F)(F)Oc1ccc(Oc2ccccc2)cc1, FC(F)(F)Oc1[c]cc(Oc2ccccc2)cc1 + [H], 480.0

**Deprotonation enthalpy**

substituent: molecule, product, deprotonation enthalpy (kJ/mol)
nitro: O=[N+]([O-])c1ccc2nc([N+](=O)[O-])[nH]c2c1, O=[N+]([O-])c1ccc2nc([N+](=O)[O-])[n-]c2c1, 1304.3
cyano: N#Cc1ccc2nc([N+](=O)[O-])[nH]c2c1, N#Cc1ccc2nc([N+](=O)[O-])[n-]c2c1, 1308.6
methoxycarbonyl: COC(=O)c1ccc2nc([N+](=O)[O-])[nH]c2c1, COC(=O)c1ccc2nc([N+](=O)[O-])[n-]c2c1, 1334.2
bromo: O=[N+]([O-])c1nc2ccc(Br)cc2[nH]1, O=[N+]([O-])c1nc2ccc(Br)cc2[n-]1, 1334.9
chloro: O=[N+]([O-])c1nc2ccc(Cl)cc2[nH]1, O=[N+]([O-])c1nc2ccc(Cl)cc2[n-]1, 1337.0
ethynyl: C#Cc1ccc2nc([N+](=O)[O-])[nH]c2c1, C#Cc1ccc2nc([N+](=O)[O-])[n-]c2c1, 1340.2
methylthio: CSc1ccc2nc([N+](=O)[O-])[nH]c2c1, CSc1ccc2nc([N+](=O)[O-])[n-]c2c1, 1343.7
vinyl: C=Cc1ccc2nc([N+](=O)[O-])[nH]c2c1, C=Cc1ccc2nc([N+](=O)[O-])[n-]c2c1, 1349.8
isopropyl: CC(C)c1ccc2nc([N+](=O)[O-])[nH]c2c1, CC(C)c1ccc2nc([N+](=O)[O-])[n-]c2c1, 1361.8
methoxy: COc1ccc2nc([N+](=O)[O-])[nH]c2c1, COc1ccc2nc([N+](=O)[O-])[n-]c2c1, 1362.6
amino: Nc1ccc2nc([N+](=O)[O-])[nH]c2c1, Nc1ccc2nc([N+](=O)[O-])[n-]c2c1, 1371.5
dimethylamino: CN(C)c1ccc2nc([N+](=O)[O-])[nH]c2c1, CN(C)c1ccc2nc([N+](=O)[O-])[n-]c2c1, 1372.5

**Oxime formation with NO**

substituent: molecule, product, reaction enthalpy (kJ/mol)
difluoromethyl: O=C(CCO)CC(F)F, OCCC(CC(F)F)=NO + O, -47.7
carbamoyl: NC(=O)CC(=O)CCO, NC(=O)CC(CCO)=NO + O, -46.8
bromo: O=C(CBr)CCO, OCCC(CBr)=NO + O, -46.4
dihydroxyboryl: O=C(CCO)CB(O)O, OCCC(CB(O)O)=NO + O, -45.9
4-cyanophenyl: N#Cc1ccc(CC(=O)CCO)cc1, N#Cc1ccc(CC(CCO)=NO)cc1 + O, -45.2
fluoro: O=C(CF)CCO, OCCC(CF)=NO + O, -44.7
methylsulfinyl: CS(=O)CC(=O)CCO, CS(=O)CC(CCO)=NO + O, -43.2
H: CC(=O)CCO, CC(CCO)=NO + O, -43.0
vinyl: C=CCC(=O)CCO, C=CCC(CCO)=NO + O, -42.4
isopropyl: CC(C)CC(=O)CCO, CC(C)CC(CCO)=NO + O, -41.7
2-thienyl: O=C(CCO)Cc1cccs1, OCCC(Cc1cccs1)=NO + O, -41.2
methyl: CCC(=O)CCO, CCC(CCO)=NO + O, -39.2